Bonds broken and formed (computed, gas phase, 298.15 K, bond dissociation enthalpies in kJ/mol, ±2 kJ/mol)

CCCC(N)CC(=O)O + Cl → O=C(O)CCl + CCCCN: ΔH 67 kJ/mol
  broken: C-C in CCCC(N)CC(=O)O 338, Cl-H in Cl 431
  formed: C-Cl in O=C(O)CCl 317, C-H in CCCCN 385

CCCC(N)CC(N)=O + ClCl → Cl + NC(=O)CC(N)CCCCl: ΔH -118 kJ/mol
  broken: H-C in CCCC(N)CC(N)=O 425, Cl-Cl in ClCl 242
  formed: H-Cl in Cl 431, C-Cl in NC(=O)CC(N)CCCCl 354

CCCC(N)CN(C)C + BrBr → NBr + CCCC(Br)CN(C)C: ΔH 38 kJ/mol
  broken: N-C in CCCC(N)CN(C)C 362, Br-Br in BrBr 192
  formed: N-Br in NBr 218, C-Br in CCCC(Br)CN(C)C 298